Heats of reaction, computed (gas phase, 298.15 K, ±0.6 kcal/mol):

reaction	type	ΔH (kcal/mol)	ΔG (kcal/mol)
CN(C)C1(C#N)CC1F + [H][H] -> CN(C)C(C#N)CCF	opening of the three-membered ring with hydrogen	-36.3	-28.7
CN(C)C1(C#N)CC1F + O -> CN(C)C1(C(N)=O)CC1F	addition of water to the C≡N bond	-19.2	-7.2
CN(C)C1(C#N)CC1F + C -> C#N + CN(C)C1(C)CC1F	exchange of groups with methane	7.6	7.3
CN(C)C1(C#N)CC1F + [H][H] -> CN(C)C(C)(C#N)CF	opening of the three-membered ring with hydrogen	-34.5	-26.5
CN(C)C1(C#N)CC1F + ClCl -> CN(C)C1(C#N)C(F)C1Cl + Cl	chlorination of a saturated carbon	-23.9	-23.4
CN(C)C1(C#N)CC1F + ClCl -> CN(C)C1(C#N)CC1(F)Cl + Cl	chlorination of a saturated carbon	-26.4	-25.6